Calculated bond strengths (isolated molecules, 298.15 K, from a machine-learned potential, ±0.5 kcal/mol):

**CC#CCC(=O)CC(O)CC(C)=O**

{"bond": "C-C", "radicals_formed": "[CH2]C#CC + CC(=O)CC(O)C[C]=O", "bond_dissociation_enthalpy_kcal_per_mol": 72.0}
{"bond": "C-C", "radicals_formed": "[CH2]C(=O)CC#CC + CC(=O)C[CH]O", "bond_dissociation_enthalpy_kcal_per_mol": 81.0}
{"bond": "C-C", "radicals_formed": "CC#CCC(=O)C[CH]O + [CH2]C(C)=O", "bond_dissociation_enthalpy_kcal_per_mol": 81.8}
{"bond": "C-H", "radicals_formed": "CC#C[CH]C(=O)CC(O)CC(C)=O + [H] (hydrogen atom)", "bond_dissociation_enthalpy_kcal_per_mol": 82.4}
{"bond": "C-C", "radicals_formed": "[CH2]C(O)CC(=O)CC#CC + C[C]=O (acetyl radical)", "bond_dissociation_enthalpy_kcal_per_mol": 85.3}
{"bond": "C-C", "radicals_formed": "CC#CCC(=O)CC(O)C[C]=O + [CH3] (methyl radical)", "bond_dissociation_enthalpy_kcal_per_mol": 86.1}
{"bond": "C-C", "radicals_formed": "CC#CC[C]=O + [CH2]C(O)CC(C)=O", "bond_dissociation_enthalpy_kcal_per_mol": 86.4}
{"bond": "C-H", "radicals_formed": "[CH2]C#CCC(=O)CC(O)CC(C)=O + [H] (hydrogen atom)", "bond_dissociation_enthalpy_kcal_per_mol": 91.2}
{"bond": "C-H", "radicals_formed": "CC#CCC(=O)[CH]C(O)CC(C)=O + [H] (hydrogen atom)", "bond_dissociation_enthalpy_kcal_per_mol": 92.4}
{"bond": "C-H", "radicals_formed": "CC#CCC(=O)C[C](O)CC(C)=O + [H] (hydrogen atom)", "bond_dissociation_enthalpy_kcal_per_mol": 93.2}
{"bond": "C-H", "radicals_formed": "CC#CCC(=O)CC(O)[CH]C(C)=O + [H] (hydrogen atom)", "bond_dissociation_enthalpy_kcal_per_mol": 93.3}
{"bond": "C-H", "radicals_formed": "[CH2]C(=O)CC(O)CC(=O)CC#CC + [H] (hydrogen atom)", "bond_dissociation_enthalpy_kcal_per_mol": 96.7}
{"bond": "C-O", "radicals_formed": "CC#CCC(=O)C[CH]CC(C)=O + [OH] (hydroxyl radical)", "bond_dissociation_enthalpy_kcal_per_mol": 97.4}
{"bond": "O-H", "radicals_formed": "CC#CCC(=O)CC([O])CC(C)=O + [H] (hydrogen atom)", "bond_dissociation_enthalpy_kcal_per_mol": 108.7}
{"bond": "C-C", "radicals_formed": "[C]#CC + [CH2]C(=O)CC(O)CC(C)=O", "bond_dissociation_enthalpy_kcal_per_mol": 117.6}
{"bond": "C-C", "radicals_formed": "[CH3] (methyl radical) + [C]#CCC(=O)CC(O)CC(C)=O", "bond_dissociation_enthalpy_kcal_per_mol": 126.3}

**CC(=O)C(O)CC(=O)CC=O**

{"bond": "C-C", "radicals_formed": "CC(=O)[CH]O + [CH2]C(=O)CC=O", "bond_dissociation_enthalpy_kcal_per_mol": 66.6}
{"bond": "C-C", "radicals_formed": "[CH2]C(=O)CC(O)C(C)=O + [CH]=O (formyl radical)", "bond_dissociation_enthalpy_kcal_per_mol": 76.0}
{"bond": "C-C", "radicals_formed": "CC(=O)C(O)C[C]=O + [CH2]C=O", "bond_dissociation_enthalpy_kcal_per_mol": 77.0}
{"bond": "C-H", "radicals_formed": "CC(=O)[C](O)CC(=O)CC=O + [H] (hydrogen atom)", "bond_dissociation_enthalpy_kcal_per_mol": 79.4}
{"bond": "C-C", "radicals_formed": "C[C]=O (acetyl radical) + O=CCC(=O)C[CH]O", "bond_dissociation_enthalpy_kcal_per_mol": 80.5}
{"bond": "C-C", "radicals_formed": "[CH2]C(O)C(C)=O + O=[C]CC=O", "bond_dissociation_enthalpy_kcal_per_mol": 85.6}
{"bond": "C-C", "radicals_formed": "[CH3] (methyl radical) + O=[C]C(O)CC(=O)CC=O", "bond_dissociation_enthalpy_kcal_per_mol": 87.1}
{"bond": "C-O", "radicals_formed": "CC(=O)[CH]CC(=O)CC=O + [OH] (hydroxyl radical)", "bond_dissociation_enthalpy_kcal_per_mol": 89.2}
{"bond": "C-H", "radicals_formed": "CC(=O)C(O)CC(=O)C[C]=O + [H] (hydrogen atom)", "bond_dissociation_enthalpy_kcal_per_mol": 89.4}
{"bond": "C-H", "radicals_formed": "CC(=O)C(O)CC(=O)[CH]C=O + [H] (hydrogen atom)", "bond_dissociation_enthalpy_kcal_per_mol": 91.3}
{"bond": "C-H", "radicals_formed": "CC(=O)C(O)[CH]C(=O)CC=O + [H] (hydrogen atom)", "bond_dissociation_enthalpy_kcal_per_mol": 92.6}
{"bond": "C-H", "radicals_formed": "[CH2]C(=O)C(O)CC(=O)CC=O + [H] (hydrogen atom)", "bond_dissociation_enthalpy_kcal_per_mol": 96.1}
{"bond": "O-H", "radicals_formed": "CC(=O)C([O])CC(=O)CC=O + [H] (hydrogen atom)", "bond_dissociation_enthalpy_kcal_per_mol": 105.9}

**CC(=O)C(O)CC(=O)CCCO**

{"bond": "C-C", "radicals_formed": "CC(=O)[CH]O + [CH2]C(=O)CCCO", "bond_dissociation_enthalpy_kcal_per_mol": 68.2}
{"bond": "C-C", "radicals_formed": "C[C]=O (acetyl radical) + O=C(C[CH]O)CCCO", "bond_dissociation_enthalpy_kcal_per_mol": 80.1}
{"bond": "C-H", "radicals_formed": "CC(=O)[C](O)CC(=O)CCCO + [H] (hydrogen atom)", "bond_dissociation_enthalpy_kcal_per_mol": 80.4}
{"bond": "C-C", "radicals_formed": "[CH2]C(=O)CC(O)C(C)=O + [CH2]CO", "bond_dissociation_enthalpy_kcal_per_mol": 85.8}
{"bond": "C-C", "radicals_formed": "[CH2]C(O)C(C)=O + O=[C]CCCO", "bond_dissociation_enthalpy_kcal_per_mol": 86.0}
{"bond": "C-C", "radicals_formed": "[CH3] (methyl radical) + O=[C]C(O)CC(=O)CCCO", "bond_dissociation_enthalpy_kcal_per_mol": 87.4}
{"bond": "C-C", "radicals_formed": "CC(=O)C(O)C[C]=O + [CH2]CCO", "bond_dissociation_enthalpy_kcal_per_mol": 87.7}
{"bond": "C-C", "radicals_formed": "[CH2]CC(=O)CC(O)C(C)=O + [CH2]O", "bond_dissociation_enthalpy_kcal_per_mol": 87.9}
{"bond": "C-O", "radicals_formed": "CC(=O)[CH]CC(=O)CCCO + [OH] (hydroxyl radical)", "bond_dissociation_enthalpy_kcal_per_mol": 88.2}
{"bond": "C-H", "radicals_formed": "CC(=O)C(O)CC(=O)[CH]CCO + [H] (hydrogen atom)", "bond_dissociation_enthalpy_kcal_per_mol": 91.7}
{"bond": "C-H", "radicals_formed": "CC(=O)C(O)[CH]C(=O)CCCO + [H] (hydrogen atom)", "bond_dissociation_enthalpy_kcal_per_mol": 93.4}
{"bond": "C-H", "radicals_formed": "CC(=O)C(O)CC(=O)CC[CH]O + [H] (hydrogen atom)", "bond_dissociation_enthalpy_kcal_per_mol": 93.6}
{"bond": "C-O", "radicals_formed": "[CH2]CCC(=O)CC(O)C(C)=O + [OH] (hydroxyl radical)", "bond_dissociation_enthalpy_kcal_per_mol": 95.7}
{"bond": "C-H", "radicals_formed": "[CH2]C(=O)C(O)CC(=O)CCCO + [H] (hydrogen atom)", "bond_dissociation_enthalpy_kcal_per_mol": 95.9}
{"bond": "C-H", "radicals_formed": "CC(=O)C(O)CC(=O)C[CH]CO + [H] (hydrogen atom)", "bond_dissociation_enthalpy_kcal_per_mol": 97.2}
{"bond": "O-H", "radicals_formed": "CC(=O)C(O)CC(=O)CCC[O] + [H] (hydrogen atom)", "bond_dissociation_enthalpy_kcal_per_mol": 105.1}
{"bond": "O-H", "radicals_formed": "CC(=O)C([O])CC(=O)CCCO + [H] (hydrogen atom)", "bond_dissociation_enthalpy_kcal_per_mol": 107.2}